**Acidities (computed, isolated molecules, 298.15 K, machine-learned potential, ±0.6 kcal/mol)**

**O=C(O)N1CCC([N+](=O)[O-])CC1=O**

ion formed,atom,deprotonation enthalpy (kcal/mol)
O=C(O)N1CCC([N+](=O)[O-])[CH-]C1=O,C,331.6
O=C([O-])N1CCC([N+](=O)[O-])CC1=O,O,336.0
O=C(O)N1CC[C-]([N+](=O)[O-])CC1=O,C,338.8

**O=C(O)N1CCC(c2ccccc2)CC1=O**

ion formed,atom,deprotonation enthalpy (kcal/mol)
O=C(O)N1CCC(c2ccccc2)[CH-]C1=O,C,342.4
O=C([O-])N1CCC(c2ccccc2)CC1=O,O,343.7

**O=C1CC(Br)CCN1**

ion formed,atom,deprotonation enthalpy (kcal/mol)
O=C1CC(Br)CC[N-]1,N,356.3